Calculated positions (Å), a relaxed molecule. Atoms in no particular order

Positions:
H1 2.15 0.83 -0.49
H2 -2.11 -1.92 0.63
N3 1.38 1.33 -0.91
C4 1.57 -0.78 -3.77
H5 -0.90 0.24 4.12
H6 -0.31 2.45 -0.67
H7 -2.00 -2.98 3.09
C8 -1.59 -1.08 1.09
H9 0.90 2.69 0.59
C10 1.12 1.11 -2.22
H11 -0.96 -0.27 -0.79
C12 -1.59 -0.96 2.48
C13 -0.29 0.93 0.86
C14 -2.30 -1.97 3.34
H15 -3.38 -1.90 3.20
C16 2.19 0.36 -2.98
C17 -0.93 0.13 3.04
O18 0.12 1.51 -2.78
H19 2.98 -0.02 -2.33
C20 -0.28 1.06 2.24
H21 -2.09 -1.80 4.40
Cl22 0.95 -2.03 -2.66
H23 0.73 -0.42 -4.35
C24 -0.95 -0.15 0.29
H25 2.64 1.06 -3.69
H26 2.30 -1.27 -4.41
C27 0.41 1.94 -0.02
H28 0.24 1.90 2.70

Bonds of each atom but hydrogen, with their lengths:
N3: H1 1.01, C10 1.35, C27 1.45
C4: C16 1.52, Cl22 1.78, H23 1.08, H26 1.09
C8: H2 1.09, C12 1.40, C24 1.38
C10: N3 1.35, C16 1.51, O18 1.21
C12: C8 1.40, C14 1.50, C17 1.39
C13: C20 1.39, C24 1.39, C27 1.51
C14: H7 1.08, C12 1.50, H15 1.09, H21 1.09
C16: C4 1.52, C10 1.51, H19 1.09, H25 1.09
C17: H5 1.09, C12 1.39, C20 1.39
O18: C10 1.21
C20: C13 1.39, C17 1.39, H28 1.09
Cl22: C4 1.78
C24: C8 1.38, H11 1.09, C13 1.39
C27: N3 1.45, H6 1.10, H9 1.08, C13 1.51

Double bond: C10=O18
Aromatic bonds: C8:C12, C8:C24, C12:C17, C13:C20, C13:C24, C17:C20

SMILES: Cc1ccc(CNC(=O)CCCl)cc1

Atoms in the order of the SMILES: C14, C12, C17, C20, C13, C27, N3, C10, O18, C16, C4, Cl22, C24, C8